**Conformers, calculated (gas phase, atoms numbered as in the SMILES, hydrogens last, machine-learned potential, ±0.1 kcal/mol)**

Cc1ccc2ccc(COc3cc(S(C)(=O)=O)n[nH]3)cc2n1:

| conformer | shape | ΔE (kcal/mol) |
| --- | --- | --- |
| 1 | C7-C8-C9-O10 44°; C8-C9-O10-C11 70°; C9-O10-C11-C12 2°; C12-C13-S14-C15 140° | 0.00 |
| 2 | C7-C8-C9-O10 46°; C8-C9-O10-C11 69°; C9-O10-C11-C12 3°; C12-C13-S14-C15 140° | 0.02 |
| 3 | C7-C8-C9-O10 42°; C8-C9-O10-C11 72°; C9-O10-C11-C12 -6°; C12-C13-S14-C15 -137° | 0.06 |
| 4 | C7-C8-C9-O10 -61°; C8-C9-O10-C11 176°; C9-O10-C11-C12 0°; C12-C13-S14-C15 131° | 0.34 |

O=C[C@@H]1CCC[C@@H]2SOC[C@@H]12:

| conformer | shape | ΔE (kcal/mol) |
| --- | --- | --- |
| 1 | O1-C2-C3-C4 116°; C2 on C3 equatorial; S8 on C7 equatorial; C10 on C11 equatorial | 0.00 |
| 2 | O1-C2-C3-C4 -126°; C2 on C3 equatorial; S8 on C7 equatorial; C10 on C11 equatorial | 0.59 |
| 3 | O1-C2-C3-C4 124° | 4.54 |
| 4 | O1-C2-C3-C4 -139° | 5.78 |

O=C[C@@H]1CCC[C@@H]2SOC[C@H]12:

| conformer | shape | ΔE (kcal/mol) |
| --- | --- | --- |
| 1 | O1-C2-C3-C4 133°; C2 on C3 equatorial; S8 on C7 equatorial; C10 on C11 axial | 0.00 |
| 2 | O1-C2-C3-C4 -20°; C2 on C3 axial; S8 on C7 axial; C10 on C11 equatorial | 0.87 |
| 3 | O1-C2-C3-C4 129° | 0.96 |
| 4 | O1-C2-C3-C4 3° | 1.82 |
| 5 | O1-C2-C3-C4 -116° | 3.51 |

O=C[C@@H]1CCC[C@H]2SOC[C@@H]12:

| conformer | shape | ΔE (kcal/mol) |
| --- | --- | --- |
| 1 | O1-C2-C3-C4 121°; C2 on C3 equatorial; S8 on C7 axial; C10 on C11 equatorial | 0.00 |
| 2 | O1-C2-C3-C4 -134°; C2 on C3 equatorial; S8 on C7 axial; C10 on C11 equatorial | 1.89 |
| 3 | O1-C2-C3-C4 125°; C2 on C3 axial; S8 on C7 equatorial; C10 on C11 axial | 2.46 |
| 4 | O1-C2-C3-C4 121° | 3.53 |
| 5 | O1-C2-C3-C4 132° | 4.12 |

O=C[C@@H]1CCC[C@H]2SOC[C@H]12:

| conformer | shape | ΔE (kcal/mol) |
| --- | --- | --- |
| 1 | O1-C2-C3-C4 125°; C2 on C3 axial; S8 on C7 equatorial; C10 on C11 equatorial | 0.00 |
| 2 | O1-C2-C3-C4 -123° | 5.25 |

COc1ccc(CS[C@@H]2SCC[C@@H]2SC)cc1N:

| conformer | shape | ΔE (kcal/mol) |
| --- | --- | --- |
| 1 | C1-O2-C3-C4 -1°; C5-C6-C7-S8 115°; C6-C7-S8-C9 -58°; C7-S8-C9-S10 -60°; C12-C13-S14-C15 -176° | 0.00 |
| 2 | C1-O2-C3-C4 -1°; C5-C6-C7-S8 116°; C6-C7-S8-C9 -56°; C7-S8-C9-S10 -60°; C12-C13-S14-C15 72° | 2.24 |
| 3 | C1-O2-C3-C4 0°; C5-C6-C7-S8 -114°; C6-C7-S8-C9 51°; C7-S8-C9-S10 -152°; C12-C13-S14-C15 79° | 2.78 |
| 4 | C1-O2-C3-C4 -1°; C5-C6-C7-S8 114°; C6-C7-S8-C9 -57°; C7-S8-C9-S10 -58°; C12-C13-S14-C15 -39° | 2.99 |
| 5 | C1-O2-C3-C4 1°; C5-C6-C7-S8 -98°; C6-C7-S8-C9 -170°; C7-S8-C9-S10 64°; C12-C13-S14-C15 174° | 3.62 |